# Geometry (calculated, gas phase, Å, at the energy minimum)

34
C11H15N3O4S
H -0.6957 2.0910 -1.8713
C -0.8382 -1.9865 1.8793
N -1.1520 6.0879 -1.1572
H -2.7834 -2.6555 1.2215
H 2.2064 -0.2640 -1.5849
S -1.3896 -4.5273 0.9237
O 0.8781 -1.5495 0.2159
H 0.7400 -5.4321 0.5078
H -0.9784 -2.3619 2.8945
H 1.2248 -1.5356 2.2471
H 1.7672 1.9745 -2.4039
H -1.6432 -2.3728 -0.0912
O 0.9488 0.5168 1.1056
H 2.1927 -3.5268 1.1903
O 1.2117 4.5215 -1.5454
C 1.2850 0.2254 -1.2662
N -2.2553 4.1732 -0.9782
C -1.0808 4.7056 -1.1455
H -1.1056 -0.9288 1.8775
C 0.3616 -4.4114 0.4953
C 1.0176 -0.2168 0.1507
H 0.4941 -0.1807 -1.9003
C 0.6379 -2.1101 1.5327
C -1.7406 -2.7547 0.9258
N -2.3475 6.4055 -0.9993
C 1.1383 -3.5423 1.4731
H 2.1355 2.1134 -0.7002
C 1.3992 1.7343 -1.4068
H -0.3104 2.2274 -0.1737
H 0.4573 -4.0296 -0.5211
H 1.0658 -3.9682 2.4748
C 0.0735 2.4375 -1.1747
C 0.1863 3.9293 -1.3143
O -3.1009 5.2114 -0.8813
SMILES: O=C(CCCC(=O)c1nnon1)OC1CCSCC1